**Calculated conformers (isolated molecules, atoms numbered as in the SMILES, hydrogens last, ±0.1 kcal/mol)**

**CCC(=O)OCS(C)(=O)=O**

{"conformer": "1", "shape": "C1-C2-C3-O4 3°; C2-C3-O5-C6 -175°; C3-O5-C6-S7 76°; O5-C6-S7-C8 -107°", "relative_energy_kcal_per_mol": 0.00}
{"conformer": "2", "shape": "C1-C2-C3-O4 5°; C2-C3-O5-C6 -170°; C3-O5-C6-S7 100°; O5-C6-S7-C8 65°", "relative_energy_kcal_per_mol": 0.36}
{"conformer": "3", "shape": "C1-C2-C3-O4 103°; C2-C3-O5-C6 177°; C3-O5-C6-S7 -92°; O5-C6-S7-C8 76°", "relative_energy_kcal_per_mol": 0.53}
{"conformer": "4", "shape": "C1-C2-C3-O4 98°; C2-C3-O5-C6 175°; C3-O5-C6-S7 93°; O5-C6-S7-C8 -77°", "relative_energy_kcal_per_mol": 0.94}

**CCC(=O)OCSC**

{"conformer": "1", "shape": "C1-C2-C3-O4 8°; C2-C3-O5-C6 -179°; C3-O5-C6-S7 94°; O5-C6-S7-C8 -85°", "relative_energy_kcal_per_mol": 0.00}
{"conformer": "2", "shape": "C1-C2-C3-O4 90°; C2-C3-O5-C6 175°; C3-O5-C6-S7 -99°; O5-C6-S7-C8 79°", "relative_energy_kcal_per_mol": 0.60}
{"conformer": "3", "shape": "C1-C2-C3-O4 -1°; C2-C3-O5-C6 179°; C3-O5-C6-S7 179°; O5-C6-S7-C8 68°", "relative_energy_kcal_per_mol": 0.70}